**Calculated deprotonation enthalpies of C=CCOC(=O)c1cccc(C(C)=O)c1 (gas phase, 298.15 K, ±0.03 eV)**

ion formed	atom	deprotonation enthalpy (eV)
C=CCOC(=O)c1cccc(C([CH2-])=O)c1	C	15.518